# Bond lengths and angles (calculated, gas phase, atoms numbered as in the SMILES, hydrogens last)

## C/N=C(/CCOC)C(N)=O

{"bond": "C1-N2", "length_angstrom": 1.453}
{"bond": "N2=C3", "length_angstrom": 1.269}
{"bond": "C3-C4", "length_angstrom": 1.514}
{"bond": "C4-C5", "length_angstrom": 1.515}
{"bond": "C5-O6", "length_angstrom": 1.419}
{"bond": "O6-C7", "length_angstrom": 1.412}
{"bond": "C3-C8", "length_angstrom": 1.519}
{"bond": "C8-N9", "length_angstrom": 1.351}
{"bond": "C8=O10", "length_angstrom": 1.218}

{"angle": "C1-N2-C3", "value_degrees": 120.6}
{"angle": "N2-C3-C4", "value_degrees": 118.1}
{"angle": "N2-C3-C8", "value_degrees": 124.1}
{"angle": "C4-C3-C8", "value_degrees": 117.8}
{"angle": "C3-C4-C5", "value_degrees": 111.8}
{"angle": "C4-C5-O6", "value_degrees": 108.9}
{"angle": "C5-O6-C7", "value_degrees": 111.7}
{"angle": "C3-C8-N9", "value_degrees": 114.2}
{"angle": "C3-C8-O10", "value_degrees": 121.7}
{"angle": "N9-C8-O10", "value_degrees": 124.1}

## C/N=C(/CCOC)N(C)C

{"bond": "C1-N2", "length_angstrom": 1.449}
{"bond": "N2=C3", "length_angstrom": 1.278}
{"bond": "C3-C4", "length_angstrom": 1.513}
{"bond": "C4-C5", "length_angstrom": 1.517}
{"bond": "C5-O6", "length_angstrom": 1.414}
{"bond": "O6-C7", "length_angstrom": 1.409}
{"bond": "C3-N8", "length_angstrom": 1.407}
{"bond": "N8-C9", "length_angstrom": 1.452}
{"bond": "N8-C10", "length_angstrom": 1.456}

{"angle": "C1-N2-C3", "value_degrees": 119.9}
{"angle": "N2-C3-C4", "value_degrees": 116.0}
{"angle": "N2-C3-N8", "value_degrees": 124.5}
{"angle": "C4-C3-N8", "value_degrees": 119.5}
{"angle": "C3-C4-C5", "value_degrees": 111.0}
{"angle": "C4-C5-O6", "value_degrees": 109.1}
{"angle": "C5-O6-C7", "value_degrees": 111.4}
{"angle": "C3-N8-C9", "value_degrees": 118.4}
{"angle": "C3-N8-C10", "value_degrees": 116.2}
{"angle": "C9-N8-C10", "value_degrees": 111.2}

## C/N=C(/CCOC)c1ccc(F)cc1

{"bond": "C1-N2", "length_angstrom": 1.451}
{"bond": "N2=C3", "length_angstrom": 1.274}
{"bond": "C3-C4", "length_angstrom": 1.517}
{"bond": "C4-C5", "length_angstrom": 1.513}
{"bond": "C5-O6", "length_angstrom": 1.415}
{"bond": "O6-C7", "length_angstrom": 1.409}
{"bond": "C3-C8", "length_angstrom": 1.492}
{"bond": "C8:C9", "length_angstrom": 1.395}
{"bond": "C9:C10", "length_angstrom": 1.390}
{"bond": "C10:C11", "length_angstrom": 1.382}
{"bond": "C11-F12", "length_angstrom": 1.343}
{"bond": "C11:C13", "length_angstrom": 1.383}
{"bond": "C13:C14", "length_angstrom": 1.389}
{"bond": "C14:C8", "length_angstrom": 1.397}

{"angle": "C1-N2-C3", "value_degrees": 121.1}
{"angle": "N2-C3-C4", "value_degrees": 116.6}
{"angle": "N2-C3-C8", "value_degrees": 126.3}
{"angle": "C4-C3-C8", "value_degrees": 117.1}
{"angle": "C3-C4-C5", "value_degrees": 111.8}
{"angle": "C4-C5-O6", "value_degrees": 108.4}
{"angle": "C5-O6-C7", "value_degrees": 111.4}
{"angle": "C3-C8-C9", "value_degrees": 120.9}
{"angle": "C3-C8-C14", "value_degrees": 119.9}
{"angle": "C9-C8-C14", "value_degrees": 119.1}
{"angle": "C8-C9-C10", "value_degrees": 120.9}
{"angle": "C9-C10-C11", "value_degrees": 118.4}
{"angle": "C10-C11-F12", "value_degrees": 118.8}
{"angle": "C10-C11-C13", "value_degrees": 122.4}

## C/N=C(/CCOC)c1ccco1

{"bond": "C1-N2", "length_angstrom": 1.449}
{"bond": "N2=C3", "length_angstrom": 1.278}
{"bond": "C3-C4", "length_angstrom": 1.507}
{"bond": "C4-C5", "length_angstrom": 1.510}
{"bond": "C5-O6", "length_angstrom": 1.414}
{"bond": "O6-C7", "length_angstrom": 1.406}
{"bond": "C3-C8", "length_angstrom": 1.468}
{"bond": "C8:C9", "length_angstrom": 1.369}
{"bond": "C9:C10", "length_angstrom": 1.426}
{"bond": "C10:C11", "length_angstrom": 1.355}
{"bond": "C11:O12", "length_angstrom": 1.352}
{"bond": "O12:C8", "length_angstrom": 1.370}

{"angle": "C1-N2-C3", "value_degrees": 120.6}
{"angle": "N2-C3-C4", "value_degrees": 118.4}
{"angle": "N2-C3-C8", "value_degrees": 126.4}
{"angle": "C4-C3-C8", "value_degrees": 115.2}
{"angle": "C3-C4-C5", "value_degrees": 113.1}
{"angle": "C4-C5-O6", "value_degrees": 107.2}
{"angle": "C5-O6-C7", "value_degrees": 111.2}
{"angle": "C3-C8-C9", "value_degrees": 136.2}
{"angle": "C3-C8-O12", "value_degrees": 114.8}
{"angle": "C9-C8-O12", "value_degrees": 109.0}
{"angle": "C8-C9-C10", "value_degrees": 106.8}
{"angle": "C9-C10-C11", "value_degrees": 106.0}
{"angle": "C10-C11-O12", "value_degrees": 110.8}
{"angle": "C11-O12-C8", "value_degrees": 107.5}

## C/N=C(\CCOC)c1ccco1

{"bond": "C1-N2", "length_angstrom": 1.455}
{"bond": "N2=C3", "length_angstrom": 1.276}
{"bond": "C3-C4", "length_angstrom": 1.511}
{"bond": "C4-C5", "length_angstrom": 1.518}
{"bond": "C5-O6", "length_angstrom": 1.411}
{"bond": "O6-C7", "length_angstrom": 1.409}
{"bond": "C3-C8", "length_angstrom": 1.465}
{"bond": "C8:C9", "length_angstrom": 1.361}
{"bond": "C9:C10", "length_angstrom": 1.427}
{"bond": "C10:C11", "length_angstrom": 1.357}
{"bond": "C11:O12", "length_angstrom": 1.357}
{"bond": "O12:C8", "length_angstrom": 1.368}

{"angle": "C1-N2-C3", "value_degrees": 118.9}
{"angle": "N2-C3-C4", "value_degrees": 127.1}
{"angle": "N2-C3-C8", "value_degrees": 116.4}
{"angle": "C4-C3-C8", "value_degrees": 116.6}
{"angle": "C3-C4-C5", "value_degrees": 112.0}
{"angle": "C4-C5-O6", "value_degrees": 108.5}
{"angle": "C5-O6-C7", "value_degrees": 111.5}
{"angle": "C3-C8-C9", "value_degrees": 132.6}
{"angle": "C3-C8-O12", "value_degrees": 117.4}
{"angle": "C9-C8-O12", "value_degrees": 109.9}
{"angle": "C8-C9-C10", "value_degrees": 106.4}
{"angle": "C9-C10-C11", "value_degrees": 106.2}
{"angle": "C10-C11-O12", "value_degrees": 110.6}
{"angle": "C11-O12-C8", "value_degrees": 106.9}

## C/N=C(/CCc1ccccc1)[S@@](C)=O

{"bond": "C1-N2", "length_angstrom": 1.452}
{"bond": "N2=C3", "length_angstrom": 1.264}
{"bond": "C3-C4", "length_angstrom": 1.505}
{"bond": "C4-C5", "length_angstrom": 1.532}
{"bond": "C5-C6", "length_angstrom": 1.505}
{"bond": "C6:C7", "length_angstrom": 1.395}
{"bond": "C7:C8", "length_angstrom": 1.392}
{"bond": "C8:C9", "length_angstrom": 1.390}
{"bond": "C9:C10", "length_angstrom": 1.392}
{"bond": "C10:C11", "length_angstrom": 1.390}
{"bond": "C3-S12", "length_angstrom": 1.846}
{"bond": "S12-C13", "length_angstrom": 1.803}
{"bond": "S12=O14", "length_angstrom": 1.483}
{"bond": "C11:C6", "length_angstrom": 1.396}

{"angle": "C1-N2-C3", "value_degrees": 121.2}
{"angle": "N2-C3-C4", "value_degrees": 122.0}
{"angle": "N2-C3-S12", "value_degrees": 124.0}
{"angle": "C4-C3-S12", "value_degrees": 114.0}
{"angle": "C3-C4-C5", "value_degrees": 111.6}
{"angle": "C4-C5-C6", "value_degrees": 111.2}
{"angle": "C5-C6-C7", "value_degrees": 121.0}
{"angle": "C5-C6-C11", "value_degrees": 120.4}
{"angle": "C7-C6-C11", "value_degrees": 118.5}
{"angle": "C6-C7-C8", "value_degrees": 120.8}
{"angle": "C7-C8-C9", "value_degrees": 120.2}
{"angle": "C8-C9-C10", "value_degrees": 119.6}
{"angle": "C9-C10-C11", "value_degrees": 120.1}
{"angle": "C10-C11-C6", "value_degrees": 120.9}